# Proton affinities, calculated (gas phase, 298.15 K, from a machine-learned potential, ±2 kJ/mol)

## OCCCOC(F)(F)F

ion formed: atom, proton affinity (kJ/mol)
- [OH2+]CCCOC(F)(F)F: O, 804.0

## N#CC=CC(=O)O

- [NH+]#CC=CC(=O)O: N, 787.2
- N#CC=CC(O)=[OH+]: O, 771.6
- N#CC=CC(=O)[OH2+]: O, 683.3

## C=CC(OC(=O)CF)c1ccc(C#N)cc1

- C=CC(OC(=O)CF)c1ccc(C#[NH+])cc1: N, 818.6
- C=CC(OC(=[OH+])CF)c1ccc(C#N)cc1: O, 814.5

## CC(O)O[N+](=O)[O-]

- CC([OH2+])O[N+](=O)[O-]: O, 736.5

## CC(=O)OCOC(=O)C(N)CN

- CC(=O)OCOC(=O)C(N)C[NH3+]: N, 986.6
- CC(=O)OCOC(=O)C([NH3+])CN: N, 964.7

## C=CC(SC=CCC)C(C)=O

- C=CC(SC=CCC)C(C)=[OH+]: O, 861.2
- C=CC([SH+]C=CCC)C(C)=O: S, 860.5